# Geometry, calculated (isolated molecules, Å, at the energy minimum)

## NC[C@@H]1C[C@H](C(F)(F)F)OC1=O, C6H8F3NO2

Rotational constants (GHz): 1.729, 0.607, 0.545

20
NC[C@@H]1C[C@H](C(F)(F)F)OC1=O C6H8F3NO2
N 1.531 0.270 1.856
C 0.103 0.235 2.147
C -0.690 0.273 0.849
C -0.448 -0.876 -0.119
C -0.698 -0.209 -1.468
C 0.155 -0.765 -2.589
F -0.092 -0.154 -3.745
F 1.455 -0.655 -2.336
F -0.126 -2.066 -2.746
O -0.366 1.168 -1.305
C -0.322 1.487 0.018
O -0.026 2.580 0.398
H 2.066 -0.030 2.658
H 1.816 1.219 1.648
H -0.235 1.059 2.781
H -0.124 -0.697 2.665
H -1.756 0.368 1.077
H -1.098 -1.731 0.038
H 0.593 -1.187 -0.042
H -1.738 -0.289 -1.788

## NC[C@@H]1C[C@H](C(N)=O)C(=O)O1, C6H10N2O3

Rotational constants (GHz): 2.268, 0.688, 0.556

21
NC[C@@H]1C[C@H](C(N)=O)C(=O)O1 C6H10N2O3
N 2.534 2.215 0.762
C 1.222 2.052 0.152
C 1.029 0.624 -0.287
C -0.294 0.334 -0.980
C -0.584 -1.095 -0.556
C -2.069 -1.443 -0.515
N -2.373 -2.558 0.187
O -2.878 -0.780 -1.132
C 0.148 -1.222 0.772
O 0.015 -2.075 1.608
O 1.020 -0.212 0.903
H 2.696 3.183 0.999
H 2.578 1.687 1.624
H 0.382 2.322 0.802
H 1.168 2.682 -0.737
H 1.886 0.305 -0.883
H -1.080 0.990 -0.605
H -0.233 0.462 -2.056
H -0.110 -1.814 -1.231
H -1.709 -2.891 0.870
H -3.349 -2.767 0.304

## NC[C@@H]1C[C@@H](C2CC2)OC1=O, C8H13NO2

Rotational constants (GHz): 2.340, 0.753, 0.680

24
NC[C@@H]1C[C@@H](C2CC2)OC1=O C8H13NO2
N 1.452 2.333 1.761
C 0.678 2.500 0.534
C 0.202 1.146 0.028
C -0.733 0.375 0.948
C -0.388 -1.085 0.642
C -1.240 -1.699 -0.438
C -0.735 -2.852 -1.249
C -0.921 -1.506 -1.894
O 0.996 -1.061 0.229
C 1.365 0.187 -0.136
O 2.474 0.441 -0.515
H 1.568 3.220 2.229
H 2.380 2.000 1.530
H -0.195 3.114 0.757
H 1.237 2.993 -0.266
H -0.242 1.268 -0.963
H -1.785 0.584 0.767
H -0.488 0.614 1.982
H -0.419 -1.708 1.535
H -2.291 -1.718 -0.179
H -1.429 -3.639 -1.498
H 0.283 -3.165 -1.071
H -0.022 -0.967 -2.154
H -1.746 -1.374 -2.576

## NC[C@@H]1C[C@H](C=O)OC1=O, C6H9NO3

Rotational constants (GHz): 2.443, 0.884, 0.754

19
NC[C@@H]1C[C@H](C=O)OC1=O C6H9NO3
N 0.249 1.456 -1.773
C 1.401 0.759 -1.211
C 0.994 0.030 0.061
C -0.069 -1.046 -0.096
C -0.770 -1.007 1.266
C -2.234 -1.343 1.148
O -2.660 -2.459 1.297
O -0.649 0.349 1.717
C 0.351 0.984 1.051
O 0.624 2.130 1.251
H 0.096 2.321 -1.271
H 0.417 1.701 -2.738
H 2.239 1.422 -0.978
H 1.751 0.025 -1.936
H 1.884 -0.377 0.551
H 0.321 -2.035 -0.318
H -0.760 -0.743 -0.884
H -0.301 -1.671 1.991
H -2.883 -0.494 0.872

## NC[C@@H]1C[C@@H](CN)C(=O)O1, C6H12N2O2

Rotational constants (GHz): 2.355, 0.972, 0.864

22
NC[C@@H]1C[C@@H](CN)C(=O)O1 C6H12N2O2
N -0.533 -1.593 -2.026
C 0.388 -0.532 -2.424
C 0.558 0.467 -1.299
C 1.025 -0.134 0.031
C -0.250 -0.272 0.849
C -0.126 0.040 2.333
N 0.273 1.433 2.523
C -1.205 0.695 0.179
O -2.246 1.108 0.608
O -0.726 1.072 -1.028
H -1.482 -1.243 -2.048
H -0.493 -2.358 -2.683
H 0.075 0.004 -3.325
H 1.365 -0.975 -2.625
H 1.208 1.276 -1.631
H 1.701 0.555 0.534
H 1.523 -1.088 -0.124
H -0.683 -1.264 0.716
H 0.645 -0.602 2.761
H -1.073 -0.207 2.820
H 0.587 1.584 3.471
H -0.530 2.034 2.384

## NC[C@@H]1C[C@H](CN)C(=O)O1, C6H12N2O2

Rotational constants (GHz): 2.033, 0.988, 0.889

22
NC[C@@H]1C[C@H](CN)C(=O)O1 C6H12N2O2
N -0.222 -0.344 2.743
C -0.547 0.996 2.292
C -0.228 1.310 0.839
C -0.937 0.455 -0.206
C 0.087 0.367 -1.328
C 0.072 -0.909 -2.157
N 0.369 -2.058 -1.304
C 1.401 0.516 -0.583
O 2.493 0.193 -0.959
O 1.183 1.066 0.630
H -0.750 -1.042 2.238
H 0.756 -0.535 2.571
H -0.009 1.706 2.920
H -1.612 1.177 2.448
H -0.401 2.373 0.652
H -1.882 0.895 -0.513
H -1.115 -0.549 0.179
H 0.007 1.232 -1.992
H 0.774 -0.794 -2.986
H -0.924 -1.040 -2.579
H 1.365 -2.096 -1.131
H 0.121 -2.918 -1.773